Enthalpies of isomers of C7H12O4, computed (isolated molecules, 298.15 K, ±0.2 kcal/mol)

| isomer | ΔH relative to the lowest isomer listed (kcal/mol) |
| --- | --- |
| CC(=O)O/C=C(/O)CCCO | 2.5 |
| CC(=O)O/C=C(\O)CCCO | 0.0 |